## Calculated reaction enthalpies from bond strengths (gas phase, 298.15 K, bond dissociation enthalpies in kJ/mol, ±2 kJ/mol)

CCc1cscc1C(C)C + chlorine (ClCl) -> hydrogen chloride (Cl) + CC(C)c1cscc1CCCl: ΔH -121.7 kJ/mol
  broken: H-C in CCc1cscc1C(C)C 422.0, Cl-Cl in chlorine (ClCl) 242.0
  formed: H-Cl in hydrogen chloride (Cl) 431.1, C-Cl in CC(C)c1cscc1CCCl 354.6

COC(=O)C1CCCNN(C(F)F)C1 + hydrogen chloride (Cl) -> COC(=O)C1CN(C(F)F)NCCC1Cl + hydrogen ([H][H]): ΔH 58.7 kJ/mol
  broken: C-H in COC(=O)C1CCCNN(C(F)F)C1 408.4, Cl-H in hydrogen chloride (Cl) 431.1
  formed: C-Cl in COC(=O)C1CN(C(F)F)NCCC1Cl 345.4, H-H in hydrogen ([H][H]) 435.4